# Isomers (computed, isolated molecules, 298.15 K)

## C10H19NOSi (±0.2 kcal/mol)

isomer	relative enthalpy (kcal/mol)
C[Si](C)(C)CC(=O)/N=C/C1CCC1	0.0
C[Si](C)(C)CC(=O)/N=C\C1CCC1	1.5

## C4H11F2NSi (±0.4 kcal/mol)

isomer	relative enthalpy (kcal/mol)
NC[C@H](C[SiH3])C(F)F	0.0
NC[C@H]([SiH3])CC(F)F	1.7

## C17H25N (±0.8 kcal/mol)

isomer	relative enthalpy (kcal/mol)
c1ccc(CN[C@H]2CC[C@@H]3CCCC[C@H]3C2)cc1	0.0
c1cc2c(c(CCCC3CCCC3)n1)CCCC2	0.2
NC[C@H]1C[C@@H](C2CC2)CC[C@@H]1Cc1ccccc1	21.8
C=C[C@@H](C[C@@H](C=C)C(C)(C)C)c1ccc(N)cc1	28.5

## C6H10FNO2S (±0.2 kcal/mol)

isomer	relative enthalpy (kcal/mol)
C[C@]1(C=O)OCSC[C@@]1(N)F	0.0
C[C@]1(C=O)OCSC[C@]1(N)F	2.3

## C14H19F3N2O3 (±0.3 kcal/mol)

isomer	relative enthalpy (kcal/mol)
Cn1c(F)c(O[C@H]2CC[C@H](CCO)C2)c(C(F)F)c1C(N)=O	0.0
Cn1c(F)c(O[C@H]2CC[C@@H](CCO)C2)c(C(F)F)c1C(N)=O	0.0

## C12H11F3 (±0.2 kcal/mol)

isomer	relative enthalpy (kcal/mol)
C=CC/C=C/c1ccc(C(F)(F)F)cc1	0.0
C=CC/C=C\c1ccc(C(F)(F)F)cc1	1.2

## C6H3NOS (±0.4 kcal/mol)

isomer	relative enthalpy (kcal/mol)
N#Cc1cscc1C=O	0.0
N#Cc1ccc(C=O)s1	0.3
C#Cc1csc(C=O)n1	32.9
C#Cc1nc(C=O)cs1	33.2

## C9H16O2Si (±0.2 kcal/mol)

isomer	relative enthalpy (kcal/mol)
C=C(/C=C/[Si](C)(C)C)C(=O)OC	0.0
C=C(/C=C\[Si](C)(C)C)C(=O)OC	2.7